Conformers (calculated, isolated molecules, atoms numbered as in the SMILES, hydrogens last, machine-learned potential, ±0.004 eV):

CSC/C=C\CC(C)C:

conformer	shape	ΔE (eV)
1	C1-S2-C3-C4 66°; S2-C3-C4-C5 -110°; C4-C5-C6-C7 -109°; C5-C6-C7-C8 -171°	0.000
2	C1-S2-C3-C4 -64°; S2-C3-C4-C5 123°; C4-C5-C6-C7 -136°; C5-C6-C7-C8 64°	0.014
3	C1-S2-C3-C4 66°; S2-C3-C4-C5 -111°; C4-C5-C6-C7 -96°; C5-C6-C7-C8 177°	0.022
4	C1-S2-C3-C4 65°; S2-C3-C4-C5 -115°; C4-C5-C6-C7 116°; C5-C6-C7-C8 61°	0.027
5	C1-S2-C3-C4 66°; S2-C3-C4-C5 -110°; C4-C5-C6-C7 -105°; C5-C6-C7-C8 -59°	0.028

CC(C)CNC(=O)CCF:

conformer	shape	ΔE (eV)
1	C1-C2-C4-N5 61°; C2-C4-N5-C6 -101°; C4-N5-C6-O7 -6°; N5-C6-C8-C9 -121°; C6-C8-C9-F10 67°	0.000
2	C1-C2-C4-N5 -62°; C2-C4-N5-C6 -81°; C4-N5-C6-O7 -3°; N5-C6-C8-C9 38°; C6-C8-C9-F10 -70°	0.005
3	C1-C2-C4-N5 63°; C2-C4-N5-C6 -102°; C4-N5-C6-O7 -3°; N5-C6-C8-C9 -57°; C6-C8-C9-F10 71°	0.015
4	C1-C2-C4-N5 -61°; C2-C4-N5-C6 -101°; C4-N5-C6-O7 -3°; N5-C6-C8-C9 -57°; C6-C8-C9-F10 71°	0.016
5	C1-C2-C4-N5 -175°; C2-C4-N5-C6 82°; C4-N5-C6-O7 3°; N5-C6-C8-C9 -180°; C6-C8-C9-F10 -180°	0.040

C=CC[C@H](N)Cc1ccc(Cl)cc1:

conformer	shape	ΔE (eV)
1	C1-C2-C3-C4 114°; C2-C3-C4-N5 -66°; C3-C4-N5-H20 56°; C3-C4-C6-C7 -179°; C4-C6-C7-C8 -96°	0.000
2	C1-C2-C3-C4 -119°; C2-C3-C4-N5 -172°; C3-C4-N5-H20 61°; C3-C4-C6-C7 -176°; C4-C6-C7-C8 79°	0.033
3	C1-C2-C3-C4 -108°; C2-C3-C4-N5 -60°; C3-C4-N5-H20 -177°; C3-C4-C6-C7 -177°; C4-C6-C7-C8 -102°	0.041
4	C1-C2-C3-C4 -130°; C2-C3-C4-N5 -172°; C3-C4-N5-H20 59°; C3-C4-C6-C7 66°; C4-C6-C7-C8 -95°	0.053
5	C1-C2-C3-C4 113°; C2-C3-C4-N5 -61°; C3-C4-N5-H20 -66°; C3-C4-C6-C7 -61°; C4-C6-C7-C8 -73°	0.058

Cc1ccc2nc3c(c(Cc4ccno4)c2c1)[C@H](C(=O)O)C3:

conformer	shape	ΔE (eV)
1	C8-C9-C10-C11 96°; C9-C10-C11-C12 -3°; C8-C18-C19-O20 -95°; C18-C19-O21-H34 -176°	0.000
2	C8-C9-C10-C11 97°; C9-C10-C11-C12 11°; C8-C18-C19-O20 -102°; C18-C19-O21-H34 -177°	0.001
3	C8-C9-C10-C11 104°; C9-C10-C11-C12 -11°; C8-C18-C19-O20 -99°; C18-C19-O21-H34 -177°	0.001
4	C8-C9-C10-C11 112°; C9-C10-C11-C12 -56°; C8-C18-C19-O20 3°; C18-C19-O21-H34 178°	0.013